**Enthalpies of isomers (computed, gas phase, 298.15 K, ±0.5 kcal/mol)**

**C4H8O2S**

| isomer | relative enthalpy (kcal/mol) |
| --- | --- |
| O=CC[C@H](O)CS | 0.0 |
| COCOC(C)=S | 12.2 |

**C13H16**

| isomer | relative enthalpy (kcal/mol) |
| --- | --- |
| Cc1ccc([C@H]2CC=CCC2)cc1 | 0.0 |
| CC1=CCC[C@H]1Cc1ccccc1 | 2.1 |
| C=C(C)c1cccc(C2CCC2)c1 | 22.3 |
| C=C(C)[C@H]1C[C@@H]1c1ccc(C)cc1 | 22.5 |
| C#CCc1cccc(CC(C)C)c1 | 31.5 |